Conformers (computed, gas phase, atoms numbered as in the SMILES, hydrogens last, from a machine-learned potential, ±0.1 kcal/mol):

O[C@@H]1CCC=C1c1ccco1

conformer,shape,relative energy (kcal/mol)
1,H12-O1-C2-C3 62°; C5-C6-C7-C8 178°,0.00
2,H12-O1-C2-C3 178°; C5-C6-C7-C8 -10°,0.87
3,H12-O1-C2-C3 -70°; C5-C6-C7-C8 -172°,1.41
4,H12-O1-C2-C3 -82°; C5-C6-C7-C8 -9°,2.93

OCC1=CCCC1

conformer,shape,relative energy (kcal/mol)
1,H8-O1-C2-C3 -57°; O1-C2-C3-C4 -5°,0.00
2,H8-O1-C2-C3 -179°; O1-C2-C3-C4 0°,0.70
3,H8-O1-C2-C3 64°; O1-C2-C3-C4 119°,0.97

OCC1=CCC[C@@H]1F

conformer,shape,relative energy (kcal/mol)
1,H9-O1-C2-C3 60°; O1-C2-C3-C4 -119°,0.00
2,H9-O1-C2-C3 -166°; O1-C2-C3-C4 -124°,0.51
3,H9-O1-C2-C3 66°; O1-C2-C3-C4 6°,0.55
4,H9-O1-C2-C3 172°; O1-C2-C3-C4 122°,3.09

OCC1=CCC[C@@H]1S

conformer,shape,relative energy (kcal/mol)
1,H9-O1-C2-C3 61°; O1-C2-C3-C4 -119°; C6-C7-S8-H18 -62°,0.00
2,H9-O1-C2-C3 -75°; O1-C2-C3-C4 -132°; C6-C7-S8-H18 -65°,0.06
3,H9-O1-C2-C3 -166°; O1-C2-C3-C4 -126°; C6-C7-S8-H18 -62°,0.53
4,H9-O1-C2-C3 63°; O1-C2-C3-C4 5°; C6-C7-S8-H18 76°,0.99
5,H9-O1-C2-C3 -59°; O1-C2-C3-C4 -8°; C6-C7-S8-H18 -174°,1.64

OCC1=CCC[C@@H]1c1ccc(C(F)(F)F)cc1

conformer,shape,relative energy (kcal/mol)
1,H18-O1-C2-C3 61°; O1-C2-C3-C4 -123°; C6-C7-C8-C9 134°; C10-C11-C12-F13 -149°,0.00
2,H18-O1-C2-C3 -59°; O1-C2-C3-C4 -3°; C6-C7-C8-C9 114°; C10-C11-C12-F13 32°,0.34
3,H18-O1-C2-C3 60°; O1-C2-C3-C4 -120°; C6-C7-C8-C9 -62°; C10-C11-C12-F13 -152°,0.43
4,H18-O1-C2-C3 -171°; O1-C2-C3-C4 -130°; C6-C7-C8-C9 -51°; C10-C11-C12-F13 32°,0.55
5,H18-O1-C2-C3 -51°; O1-C2-C3-C4 133°; C6-C7-C8-C9 110°; C10-C11-C12-F13 -13°,0.66

OCC1=CCC[C@@H]1c1ccc(F)cc1

conformer,shape,relative energy (kcal/mol)
1,H15-O1-C2-C3 59°; O1-C2-C3-C4 -121°; C6-C7-C8-C9 118°,0.00
2,H15-O1-C2-C3 -57°; O1-C2-C3-C4 -4°; C6-C7-C8-C9 -66°,0.27
3,H15-O1-C2-C3 -172°; O1-C2-C3-C4 -131°; C6-C7-C8-C9 139°,0.75
4,H15-O1-C2-C3 166°; O1-C2-C3-C4 102°; C6-C7-C8-C9 111°,2.51